## Deprotonation enthalpies, computed (isolated molecules, 298.15 K, machine-learned potential, ±2 kJ/mol)

### O=C1CC(F)CCN1c1ccccc1

ion formed: atom, deprotonation enthalpy (kJ/mol)
O=C1[CH-]C(F)CCN1c1ccccc1: C, 1488

### CSc1nc(C=O)c[nH]1

CSc1nc(C=O)c[n-]1: N, 1383